Calculated tautomers (isolated molecules, 298.15 K, ±2 kJ/mol)

tautomer A: tautomer B | ΔH (A to B) (kJ/mol) | ΔG (A to B) (kJ/mol) | B at equilibrium (%)
- NCC1=C(O)OCC1: NCC1CCOC1=O | -92 | -93 | >99
- C=C(C)C(N)C(O)=NCc1ccc(OC)cc1: C=C(C)C(N)C(=O)NCc1ccc(OC)cc1 | -62 | -61 | >99
- C=C(C)C(N)=C(O)NCc1ccc(OC)cc1: C=C(C)C(N)C(=O)NCc1ccc(OC)cc1 | -96 | -96 | >99
- C=C(C)C(=N)C(O)NCc1ccc(OC)cc1: C=C(C)C(N)C(=O)NCc1ccc(OC)cc1 | -85 | -85 | >99
- O=C1C=CC(Br)=C(CO)C1: OCc1cc(O)ccc1Br | -76 | -73 | >99
- CC=c1ccc(=C(O)O)cc1: CCc1ccc(C(=O)O)cc1 | -178 | -175 | >99
- CC=C1C=CC(C(=O)O)C=C1: CCc1ccc(C(=O)O)cc1 | -127 | -126 | >99
- CC(C)CN(C)C(O)=CC1CO1: CC(C)CN(C)C(=O)CC1CO1 | -77 | -78 | >99
- COc1ccc[nH]c1=N: COc1cccnc1N | -54 | -54 | >99
- C=C(O)CNc1cccc(SC)c1: CSc1cccc(NCC(C)=O)c1 | -47 | -52 | >99
- CSc1cccc(NC=C(C)O)c1: CSc1cccc(NCC(C)=O)c1 | -30 | -33 | >99
- CSc1cccc(N=CC(C)O)c1: CSc1cccc(NCC(C)=O)c1 | -34 | -37 | >99
- COc1cc(C)[nH]n1: COc1cc(C)n[nH]1 | 10 | 11 | 1
- CCc1cccc(C(O)=NCS)c1: CCc1cccc(C(=O)NCS)c1 | -54 | -55 | >99
- CC(C)CC(O)=NCCl: CC(C)CC(=O)NCCl | -55 | -56 | >99
- CC(C)C=C(O)NCCl: CC(C)CC(=O)NCCl | -97 | -97 | >99
- COC(O)=C1OCOO1: COC(=O)C1OCOO1 | -129 | -127 | >99
- COC(O)=CNC(=O)c1cccc(CN)c1: COC(=O)CNC(=O)c1cccc(CN)c1 | -93 | -96 | >99
- COC(O)=CN=C(O)c1cccc(CN)c1: COC(=O)CNC(=O)c1cccc(CN)c1 | -141 | -141 | >99
- COC(=O)CN=C(O)c1cccc(CN)c1: COC(=O)CNC(=O)c1cccc(CN)c1 | -54 | -59 | >99